Computed isomers (isolated molecules, 298.15 K)

**C12H16F3NSi (±1.1 kJ/mol)**

| isomer | ΔH relative to the lowest isomer listed (kJ/mol) |
| --- | --- |
| C[Si](C)(C)[C@@H]1N[C@H]1c1ccc(C(F)(F)F)cc1 | 0 |
| C[Si](C)(C)[C@@H]1N[C@@H]1c1ccc(C(F)(F)F)cc1 | 4 |

**C4H8BrNO (±0.7 kJ/mol)**

| isomer | ΔH relative to the lowest isomer listed (kJ/mol) |
| --- | --- |
| COC/N=C/CBr | 0 |
| COC/N=C\CBr | 19 |

**C15H28N2O3Si (±4 kJ/mol)**

| isomer | ΔH relative to the lowest isomer listed (kJ/mol) |
| --- | --- |
| CC(=O)N(C)[C@@]1([Si](C)(C)C)CO[C@@H]2CCC[C@]2(C(N)=O)C1 | 0 |
| C[Si](C)(C)[C@@H]1NC[C@@H](O)[C@H]2CC[C@]3(C(N)=O)COCC[C@@]213 | 44 |

**C10H17F3N2OS (±3 kJ/mol)**

| isomer | ΔH relative to the lowest isomer listed (kJ/mol) |
| --- | --- |
| C[C@@]1(N)OC[C@@]2(F)CC[C@H](N)C[C@]2(C(F)F)S1 | 0 |
| CN[C@@H]1CC[C@H]2CCN[C@@H]2[C@@H](OC(F)(F)F)S1 | 28 |
| CN[C@@]1(C(F)F)CCO[C@@]2(F)CNCSC[C@@H]21 | 63 |

**C8H12F3NO2 (±1 kJ/mol)**

| isomer | ΔH relative to the lowest isomer listed (kJ/mol) |
| --- | --- |
| CN(CC=O)[C@@H]1[C@H](CO)[C@H]1C(F)(F)F | 0 |
| CN(CC=O)[C@@H]1[C@@H](CO)[C@H]1C(F)(F)F | 11 |
| CN(CC=O)[C@@H]1[C@@H](CO)[C@@H]1C(F)(F)F | 16 |
| CN(CC=O)[C@@H]1[C@H](CO)[C@@H]1C(F)(F)F | 26 |

**C8H15NO (±0.8 kJ/mol)**

| isomer | ΔH relative to the lowest isomer listed (kJ/mol) |
| --- | --- |
| C=C[C@@H]1C[C@H](N(C)C)CO1 | 0 |
| C=C[C@@H]1C[C@@H](N(C)C)CO1 | 0 |

**C7H20N2Si (±1.9 kJ/mol)**

| isomer | ΔH relative to the lowest isomer listed (kJ/mol) |
| --- | --- |
| C[Si](C)(C)CC(CN)CN | 0 |
| C[Si](C)(C)[C@@H](CN)CCN | 10 |

**CHN3O2 (±1.2 kJ/mol)**

| isomer | ΔH relative to the lowest isomer listed (kJ/mol) |
| --- | --- |
| Oc1nnno1 | 0 |
| Oc1nnon1 | 58 |
| [N-]=[N+]=C[N+](=O)[O-] | 233 |